**Enthalpies of isomers, calculated (gas phase, 298.15 K)**

C15H15NO (±3 kJ/mol)

isomer,ΔH relative to the lowest isomer listed (kJ/mol)
CC(=O)Nc1ccccc1Cc1ccccc1,0.0
C[C@H](NC(=O)c1ccccc1)c1ccccc1,12.3
CNC(=O)c1cccc(Cc2ccccc2)c1,15.1
Nc1ccc(CC(=O)Cc2ccccc2)cc1,46.8
NCCC(=O)c1cccc(-c2ccccc2)c1,53.4
CC(=O)Cc1cccnc1Cc1ccccc1,55.9
O=C(c1ccc2ccccc2c1)[C@H]1CCNC1,61.9
c1ccc(OC[C@H]2CCc3ccncc32)cc1,100.9
COc1cc(C)c(/C=C/c2ccccc2)cn1,112.3
Nc1ccc(-c2cccc(C[C@H]3CO3)c2)cc1,152.6
Cc1ccc(/C=C\OCc2ccncc2)cc1,160.4
N#Cc1ccc([C@@H]2C=C[C@H](CCO)C=C2)cc1,177.5

C6H10F3OP (±2 kJ/mol)

isomer,ΔH relative to the lowest isomer listed (kJ/mol)
C/C(=C\P(C)C)OC(F)(F)F,0.0
CP(C)C/C=C\OC(F)(F)F,13.5
CP(C)CO/C=C/C(F)(F)F,49.9

C8H16BrN (±0.8 kJ/mol)

isomer,ΔH relative to the lowest isomer listed (kJ/mol)
CC(C)[C@H]1CCC[C@H](Br)N1,0.0
CC(C)[C@H]1CCC[C@@H](Br)N1,22.9

C12H22F3N3O3S (±1.3 kJ/mol)

isomer,ΔH relative to the lowest isomer listed (kJ/mol)
C=CCN[C@H]1C[C@@H](OC(F)(F)F)N[C@H](CN)[C@H](S(C)(=O)=O)C1,0.0
C=CCN[C@H]1C[C@H](OC(F)(F)F)N[C@H](CN)[C@H](S(C)(=O)=O)C1,7.3
C=CCN[C@H]1C[C@H](OC(F)(F)F)N[C@@H](CN)[C@@H](S(C)(=O)=O)C1,10.3
C=CCN[C@H]1C[C@H](OC(F)(F)F)N[C@H](CN)[C@@H](S(C)(=O)=O)C1,11.0

C7H12O2 (±0.8 kJ/mol)

isomer,ΔH relative to the lowest isomer listed (kJ/mol)
CC(C)C/C=C/C(=O)O,0.0
CC(C)C/C=C\C(=O)O,7.3

C13H16O3 (±1.1 kJ/mol)

isomer,ΔH relative to the lowest isomer listed (kJ/mol)
O=C(O)[C@H]1CCC[C@@H](Cc2ccccc2)O1,0.0
O=C(O)[C@H]1CCC[C@H](Cc2ccccc2)O1,8.8